Isomers (calculated, gas phase, 298.15 K, from a machine-learned potential, ±1.2 kJ/mol)

C17H27NO5S

| isomer | relative enthalpy (kJ/mol) |
| --- | --- |
| COC(=O)[C@H]1CCCC[C@H](OC(=O)[C@H]2C[C@H](C)S[C@H]2NC(C)=O)C1 | 0 |
| COC(=O)[C@H]1CCCC[C@H](OC(=O)[C@@H]2C[C@H](C)S[C@H]2NC(C)=O)C1 | 13 |
| COC(=O)[C@H]1CCCC[C@H](OC(=O)[C@H]2C[C@H](C)S[C@@H]2NC(C)=O)C1 | 16 |
| COC(=O)[C@H]1CCCC[C@H](OC(=O)[C@H]2C[C@@H](C)S[C@@H]2NC(C)=O)C1 | 12 |

C9H10O2

| isomer | relative enthalpy (kJ/mol) |
| --- | --- |
| C#C[C@H](/C=C\C(C)=O)OC=C | 5 |
| C#C[C@H](/C=C/C(C)=O)OC=C | 0 |